Electron affinities of radicals (calculated, gas phase, 298.15 K, ±0.03 eV)

| radical | anion | electron affinity (eV) |
| --- | --- | --- |
| CC(C)C(C([O])Oc1nc(N)n[nH]1)C(O)c1ccc2onnc2c1 | CC(C)C(C([O-])Oc1nc(N)n[nH]1)C(O)c1ccc2onnc2c1 | 3.983 |
| CC(C)C(C(O)Oc1nc([NH])n[nH]1)C(O)c1ccc2onnc2c1 | CC(C)C(C(O)Oc1nc([NH-])n[nH]1)C(O)c1ccc2onnc2c1 | 2.200 |
| CC(C)C(C(O)OC1=NC(N)=N[N]1)C(O)c1ccc2onnc2c1 | CC(C)C(C(O)Oc1nc(N)n[n-]1)C(O)c1ccc2onnc2c1 | 3.114 |
| CC(C)C(C(O)Oc1nc(N)n[nH]1)C([O])c1ccc2onnc2c1 | CC(C)C(C(O)Oc1nc(N)n[nH]1)C([O-])c1ccc2onnc2c1 | 2.997 |